Electron affinities of radicals, calculated (isolated molecules, 298.15 K, machine-learned potential, ±0.5 kcal/mol)

radical	anion	electron affinity (kcal/mol)
[NH]S(=O)(=O)c1nnno1	[NH-]S(=O)(=O)c1nnno1	102.0
[C]#CC1C=N1	[C-]#CC1C=N1	71.6
N#Cc1ccc(C[N]C(=O)CN)cc1	N#Cc1ccc(C[N-]C(=O)CN)cc1	78.2
N#Cc1ccc(CNC(=O)[CH]N)cc1	N#Cc1ccc(CNC(=O)[CH-]N)cc1	30.8
O=C1[CH]CCC1CCO	O=C1[CH-]CCC1CCO	51.9
O=C1CCC[C]1CCO	O=C1CCC[C-]1CCO	47.5
Fc1ccc([N]C(=S)NC(F)F)cc1	Fc1ccc([N-]C(=S)NC(F)F)cc1	77.5
Fc1ccc(NC(=S)[N]C(F)F)cc1	Fc1ccc(NC(=S)[N-]C(F)F)cc1	86.8